Enthalpies of homolysis of OCOc1ncns1, computed (isolated molecules, 298.15 K, ±1.9 kJ/mol):

bond	radicals formed	enthalpy of homolysis (kJ/mol)
C-H	OCOc1n[c]ns1 + [H] (hydrogen atom)	472.2
O-H	[O]COc1ncns1 + [H] (hydrogen atom)	453.2
C-O	[O]CO + [c]1ncns1	443.1
C-O	[OH] (hydroxyl radical) + [CH2]Oc1ncns1	426.5
C-H	O[CH]Oc1ncns1 + [H] (hydrogen atom)	410.6
C-O	[CH2]O + [O]c1ncns1	303.3